Calculated electron affinities of radicals (gas phase, 298.15 K, machine-learned potential, ±0.5 kcal/mol):

radical: anion | electron affinity (kcal/mol)
- [CH2]C(=O)c1cc(COC)no1: [CH2-]C(=O)c1cc(COC)no1 | 56.5
- [CH2]C(=O)c1cc(OC)on1: [CH2-]C(=O)c1cc(OC)on1 | 50.1
- COc1cc(C[O])on1: COc1cc(C[O-])on1 | 56.7